# Isomers, calculated (gas phase, 298.15 K)

## C11H11NO3 (±0.03 eV)

| isomer | ΔH relative to the lowest isomer listed (eV) |
| --- | --- |
| O=C(/C=C/[C@@H](O)[C@@H]1CO1)c1ccncc1 | 2.102 |
| O=C1NC(=O)[C@@H](C2CC2)[C@@H]1c1ccco1 | 0.481 |
| COC(=O)c1ccc2c(OC)c[nH]c2c1 | 0.135 |
| CC(=O)OC[C@@](O)(C#N)c1ccccc1 | 0.035 |
| COc1ccc([C@@H](C#N)CC(=O)O)cc1 | 0.000 |

## C11H14N8OS (±0.04 eV)

| isomer | ΔH relative to the lowest isomer listed (eV) |
| --- | --- |
| C#C[C@@H]1CCC[C@@H]1SCN(Cc1nnon1)c1nnn[nH]1 | 3.996 |
| CN(C)c1ncc(Oc2snnc2C#N)c(NN)c1CN | 1.442 |
| O=C(CN(c1nnn[nH]1)[C@@H]1CCCS1)Nc1cccnn1 | 0.000 |

## C12H11NO4S (±0.012 eV)

| isomer | ΔH relative to the lowest isomer listed (eV) |
| --- | --- |
| CS(=O)(=O)C(=O)/C=C\[C@@H](O)c1ccc(C#N)cc1 | 0.075 |
| CS(=O)(=O)C(=O)/C=C/[C@@H](O)c1ccc(C#N)cc1 | 0.000 |

## C10H13BO2 (±0.02 eV)

| isomer | ΔH relative to the lowest isomer listed (eV) |
| --- | --- |
| OB(O)[C@@H]1CCCc2ccccc21 | 0.071 |
| OB(O)c1cccc2c1CCCC2 | 0.000 |

## C7H9BrOS (±0.009 eV)

| isomer | ΔH relative to the lowest isomer listed (eV) |
| --- | --- |
| C[S@@](=O)[C@H]1C=C[C@H](Br)C=C1 | 0.038 |
| C[S@@](=O)[C@H]1C=C[C@@H](Br)C=C1 | 0.000 |

## C4H9N4PS (±0.02 eV)

| isomer | ΔH relative to the lowest isomer listed (eV) |
| --- | --- |
| CP(C)CSc1nnn[nH]1 | 0.774 |
| CC[P@@](C)Nc1nnns1 | 0.272 |
| CP(C)NNc1ncns1 | 0.000 |

## C8H12N2O4 (±0.01 eV)

| isomer | ΔH relative to the lowest isomer listed (eV) |
| --- | --- |
| CC(=O)N[C@@H]1C[C@@H](NC(C)=O)C(=O)O1 | 0.009 |
| CC(=O)N[C@H]1C[C@@H](NC(C)=O)C(=O)O1 | 0.000 |

## C5H9NO3 (±0.008 eV)

| isomer | ΔH relative to the lowest isomer listed (eV) |
| --- | --- |
| CC/C(=N/O)C(=O)OC | 0.125 |
| CC/C(=N\O)C(=O)OC | 0.000 |